## Calculated geometry and vibrations of C(#C[C@@H]1CC[C@@H]2N[C@@H]2[C@@H]1CS[C@@H]1Cc2scnc21)c1ccco1, C18H18N2OS2 (isolated molecules, Å, at the energy minimum)

41
C(#C[C@@H]1CC[C@@H]2N[C@@H]2[C@@H]1CS[C@@H]1Cc2scnc21)c1ccco1
C 1.6840 -1.1704 0.1604
C 1.2229 -0.4332 -0.6805
C 0.6234 0.4791 -1.6512
C 1.5819 1.5936 -2.0862
C 1.0143 2.2985 -3.3126
C -0.4065 2.7473 -3.0984
N -0.6527 3.4811 -1.8521
C -1.2419 2.1390 -2.0325
C -0.7154 1.0448 -1.1174
C -0.6035 1.5527 0.3184
S -2.2112 1.9547 1.0456
C -2.6416 0.3734 1.7920
C -1.6920 -0.2022 2.9285
C -1.5855 -1.4323 2.0483
S -1.1090 -3.0182 1.6451
C -2.0111 -2.8366 0.1592
N -2.6304 -1.7002 -0.0304
C -2.3690 -0.9305 1.0674
C 2.1661 -2.0231 1.1767
C 2.8514 -3.2002 1.1557
C 2.9985 -3.6051 2.5168
C 2.3954 -2.6454 3.2610
O 1.8829 -1.6695 2.4690
H 0.3827 -0.1081 -2.5442
H 1.7184 2.3018 -1.2688
H 2.5573 1.1682 -2.3192
H 1.6306 3.1597 -3.5766
H 1.0374 1.6110 -4.1627
H -0.9258 3.0956 -3.9834
H -1.3633 4.1884 -1.9919
H -2.3089 2.1111 -2.2070
H -1.4361 0.2264 -1.1342
H -0.1123 0.8189 0.9556
H -0.0268 2.4752 0.3455
H -3.6708 0.4874 2.1317
H -2.1806 -0.3418 3.8910
H -0.7698 0.3615 3.0535
H -2.0238 -3.6477 -0.5524
H 3.1968 -3.7069 0.2728
H 3.4865 -4.4874 2.8898
H 2.2577 -2.5106 4.3176

Frequencies (harmonic, cm-1): 18, 29, 41, 48, 54, 63, 74, 86, 129, 135, 162, 174, 222, 235, 237, 275, 301, 333, 370, 379, 387, 442, 462, 476, 492, 505, 534, 588, 599, 604, 607, 620, 668, 668, 676, 710, 749, 749, 765, 787, 794, 796, 824, 838, 852, 882, 887, 893, 900, 901, 928, 944, 964, 975, 988, 1021, 1031, 1037, 1041, 1063, 1085, 1095, 1107, 1123, 1144, 1166, 1167, 1186, 1189, 1198, 1205, 1224, 1242, 1246, 1259, 1260, 1273, 1276, 1284, 1292, 1323, 1327, 1353, 1370, 1383, 1388, 1395, 1408, 1413, 1414, 1453, 1469, 1483, 1488, 1499, 1531, 1561, 1621, 2296, 3009, 3027, 3059, 3071, 3072, 3076, 3078, 3083, 3109, 3131, 3133, 3140, 3165, 3226, 3261, 3273, 3291, 3526
Zero-point energy: 204.3 kcal/mol
Entropy at 298.15 K (vibrations below 60 cm^-1 counted as 60): 623.1 J/(mol K)
Rotational constants (GHz): 0.334, 0.181, 0.142